## Isomers (computed, gas phase, 298.15 K)

### C6H10O3 (±0.19 kcal/mol)

| isomer | relative enthalpy (kcal/mol) |
| --- | --- |
| CO[C@H]1O[C@H]1CC(C)=O | 0.0 |
| CO[C@H]1O[C@@H]1CC(C)=O | 0.5 |

### C7H12O2S (±0.2 kcal/mol)

| isomer | relative enthalpy (kcal/mol) |
| --- | --- |
| C=CCO[C@H](C=C)[S@](C)=O | 0.0 |
| C=CCO[C@H](C=C)[S@@](C)=O | 0.5 |

### C5H9NO3S (±0.2 kcal/mol)

| isomer | relative enthalpy (kcal/mol) |
| --- | --- |
| CO/C(CC(=O)O)=N/CS | 0.0 |
| CO/C(CC(=O)O)=N\CS | 2.1 |

### C13H15NO2 (±0.7 kcal/mol)

| isomer | relative enthalpy (kcal/mol) |
| --- | --- |
| CC(C)(C)c1cc2cccc(C(=O)O)c2[nH]1 | 0.0 |
| CC(C)(C)c1ccc2c(C(=O)O)c[nH]c2c1 | 5.6 |
| CC(C)(C)c1cccc2cc(C(=O)O)[nH]c12 | 6.3 |
| COC(=O)c1cccc2cc(C(C)C)[nH]c12 | 12.4 |
| COC(=O)c1cc2cccc(C(C)C)c2[nH]1 | 16.4 |
| COC(=O)c1c[nH]c2cc(C(C)C)ccc12 | 17.1 |
| CC(=O)Oc1cccc2cc(C(C)C)[nH]c12 | 17.2 |
| CC(=O)Oc1cc2cccc(C(C)C)c2[nH]1 | 19.9 |
| CC(=O)Oc1ccc2c(C(C)C)c[nH]c2c1 | 20.3 |
| CC(=O)Oc1c[nH]c2cc(C(C)C)ccc12 | 22.3 |
| COCc1ccc(-c2ccc(OC)cc2)[nH]1 | 56.0 |
| COc1ccc(-c2ccc(N(C)C)o2)cc1 | 62.0 |